Torsional energies (computed, gas phase, the rest relaxed at each angle, atoms numbered as in the SMILES, hydrogens last, from a machine-learned potential, ±0.1 kcal/mol)

**CO[C@@H]1CC(=O)N1**

C1-O2-C3-C4 angle (degrees)	relative energy (kcal/mol)
-150	1.7
-120	2.0
-90	0.5
-60	1.6
-30	4.6
0	3.9
30	1.0
60	0.6
90	3.1
120	4.0
150	1.0
180	0.0

**COCCF**

C1-O2-C3-C4 angle (degrees)	relative energy (kcal/mol)
-150	0.7
-120	1.4
-90	0.5
-60	0.8
-30	3.2
0	5.1
30	3.2
60	0.8
90	0.5
120	1.4
150	0.7
180	0.0

**COCC(F)(F)F**

C1-O2-C3-C4 angle (degrees)	relative energy (kcal/mol)
-150	0.7
-120	1.0
-90	0.1
-60	0.7
-30	3.6
0	5.7
30	3.6
60	0.7
90	0.1
120	1.0
150	0.7
180	0.0